**Calculated proton affinities (gas phase, 298.15 K, ±2 kJ/mol)**

N#COc1c[nH]nn1:

ion formed: atom; proton affinity (kJ/mol)
N#COc1c[nH]n[nH+]1: N; 825.6
[NH+]#COc1c[nH]nn1: N; 793.3
N#COc1c[nH][nH+]n1: N; 785.9
N#C[OH+]c1c[nH]nn1: O; 566.3

N#COc1ccncc1:

N#COc1cc[nH+]cc1: N; 891.2
[NH+]#COc1ccncc1: N; 775.8
N#C[OH+]c1ccncc1: O; 575.5